Calculated vibrations (isolated molecules, harmonic)

CC(C)(CF)C(N)=O, C5H10FNO:

Vibrational wavenumbers, cm⁻¹: 35, 158, 197, 222, 255, 266, 290, 344, 351, 381, 394, 531, 605, 621, 716, 781, 884, 940, 971, 1014, 1042, 1052, 1123, 1212, 1225, 1283, 1300, 1383, 1401, 1409, 1437, 1487, 1497, 1507, 1511, 1522, 1633, 1756, 3040, 3042, 3062, 3111, 3119, 3123, 3136, 3153, 3594, 3732
Zero-point energy: 400 kJ/mol
Entropy at 298.15 K (vibrations below 60 cm^-1 counted as 60): 383.8 J/(mol K)
Rotational constants (GHz): 2.502, 1.903, 1.418

CC(C)(CF)S(C)(=O)=O, C5H11FO2S:

Vibrational wavenumbers, cm⁻¹: 51, 121, 192, 208, 215, 226, 253, 260, 305, 315, 324, 342, 426, 484, 499, 560, 612, 781, 854, 944, 973, 976, 981, 1009, 1047, 1071, 1161, 1204, 1227, 1284, 1314, 1353, 1359, 1403, 1408, 1434, 1459, 1469, 1490, 1501, 1508, 1512, 1525, 3046, 3048, 3062, 3070, 3123, 3127, 3134, 3146, 3148, 3171, 3198
Zero-point energy: 430 kJ/mol
Entropy at 298.15 K (vibrations below 60 cm^-1 counted as 60): 414.6 J/(mol K)
Rotational constants (GHz): 1.786, 1.333, 1.138